Calculated conformers (isolated molecules, atoms numbered as in the SMILES, hydrogens last, machine-learned potential, ±0.4 kJ/mol):

C=CCOc1cccc(C(N)=O)c1:

conformer: shape, ΔE (kJ/mol)
1: C1-C2-C3-O4 -1°; C2-C3-O4-C5 -179°; C3-O4-C5-C6 178°; C8-C9-C10-N11 19°; C9-C10-N11-H22 172°, 0.0
2: C1-C2-C3-O4 125°; C2-C3-O4-C5 178°; C3-O4-C5-C6 -179°; C8-C9-C10-N11 -19°; C9-C10-N11-H22 -172°, 0.4
3: C1-C2-C3-O4 3°; C2-C3-O4-C5 82°; C3-O4-C5-C6 174°; C8-C9-C10-N11 18°; C9-C10-N11-H22 171°, 0.6
4: C1-C2-C3-O4 -3°; C2-C3-O4-C5 -81°; C3-O4-C5-C6 -175°; C8-C9-C10-N11 18°; C9-C10-N11-H22 21°, 1.1
5: C1-C2-C3-O4 0°; C2-C3-O4-C5 -180°; C3-O4-C5-C6 -1°; C8-C9-C10-N11 -161°; C9-C10-N11-H22 172°, 3.4

C=CCOc1cccc(C)c1:

1: C1-C2-C3-O4 0°; C2-C3-O4-C5 -180°; C3-O4-C5-C6 0°, 0.0
2: C1-C2-C3-O4 0°; C2-C3-O4-C5 -180°; C3-O4-C5-C6 180°, 0.3
3: C1-C2-C3-O4 126°; C2-C3-O4-C5 178°; C3-O4-C5-C6 0°, 0.5
4: C1-C2-C3-O4 1°; C2-C3-O4-C5 83°; C3-O4-C5-C6 -7°, 0.6
5: C1-C2-C3-O4 1°; C2-C3-O4-C5 83°; C3-O4-C5-C6 172°, 0.8

C=CCOc1cccc(CO)c1:

1: C1-C2-C3-O4 0°; C2-C3-O4-C5 179°; C3-O4-C5-C6 -180°; C8-C9-C10-O11 -132°; C9-C10-O11-H23 56°, 0.0
2: C1-C2-C3-O4 127°; C2-C3-O4-C5 176°; C3-O4-C5-C6 -177°; C8-C9-C10-O11 -132°; C9-C10-O11-H23 55°, 0.5
3: C1-C2-C3-O4 1°; C2-C3-O4-C5 -178°; C3-O4-C5-C6 -1°; C8-C9-C10-O11 48°; C9-C10-O11-H23 55°, 1.4
4: C1-C2-C3-O4 128°; C2-C3-O4-C5 178°; C3-O4-C5-C6 2°; C8-C9-C10-O11 48°; C9-C10-O11-H23 54°, 1.8
5: C1-C2-C3-O4 0°; C2-C3-O4-C5 179°; C3-O4-C5-C6 -179°; C8-C9-C10-O11 158°; C9-C10-O11-H23 173°, 4.2

C=CCOc1cccc(N)c1:

1: C1-C2-C3-O4 0°; C2-C3-O4-C5 179°; C3-O4-C5-C6 1°; C8-C9-N10-H20 157°, 0.0
2: C1-C2-C3-O4 -125°; C2-C3-O4-C5 -177°; C3-O4-C5-C6 -1°; C8-C9-N10-H20 -28°, 0.5
3: C1-C2-C3-O4 0°; C2-C3-O4-C5 84°; C3-O4-C5-C6 -8°; C8-C9-N10-H20 -29°, 1.0
4: C1-C2-C3-O4 1°; C2-C3-O4-C5 179°; C3-O4-C5-C6 -178°; C8-C9-N10-H20 -25°, 1.2
5: C1-C2-C3-O4 0°; C2-C3-O4-C5 84°; C3-O4-C5-C6 171°; C8-C9-N10-H20 27°, 1.3

C=CCOc1cccc([N+](=O)[O-])c1:

1: C1-C2-C3-O4 -125°; C2-C3-O4-C5 -179°; C3-O4-C5-C6 180°; C8-C9-N10-O11 -180°, 0.0
2: C1-C2-C3-O4 -131°; C2-C3-O4-C5 76°; C3-O4-C5-C6 -180°; C8-C9-N10-O11 179°, 0.1
3: C1-C2-C3-O4 2°; C2-C3-O4-C5 81°; C3-O4-C5-C6 -7°; C8-C9-N10-O11 0°, 2.3
4: C1-C2-C3-O4 0°; C2-C3-O4-C5 -180°; C3-O4-C5-C6 0°; C8-C9-N10-O11 0°, 2.6
5: C1-C2-C3-O4 124°; C2-C3-O4-C5 178°; C3-O4-C5-C6 1°; C8-C9-N10-O11 0°, 2.8

C=Cc1cccc(OCC(C)=O)c1:

1: C1-C2-C3-C4 171°; C6-C7-O8-C9 179°; C7-O8-C9-C10 72°; O8-C9-C10-C11 27°, 0.0
2: C1-C2-C3-C4 4°; C6-C7-O8-C9 -1°; C7-O8-C9-C10 74°; O8-C9-C10-C11 23°, 1.7
3: C1-C2-C3-C4 -7°; C6-C7-O8-C9 -1°; C7-O8-C9-C10 73°; O8-C9-C10-C11 25°, 1.7
4: C1-C2-C3-C4 -12°; C6-C7-O8-C9 179°; C7-O8-C9-C10 73°; O8-C9-C10-C11 27°, 2.0
5: C1-C2-C3-C4 -170°; C6-C7-O8-C9 -1°; C7-O8-C9-C10 73°; O8-C9-C10-C11 25°, 2.1